Relaxed molecules: calculated positions (Å); atoms in the order of the SMILES, hydrogens last

atom	x (Å)	y (Å)	z (Å)
C1	-0.457	0.902	-2.730
S2	0.112	1.857	-1.317
O3	-1.089	2.543	-0.776
C4	0.461	0.479	-0.263
C5	1.697	0.185	0.154
C6	1.691	-1.001	1.079
C7	0.276	-1.580	0.887
C8	-0.586	-0.409	0.379
C9	-1.276	0.357	1.502
Cl10	-2.545	-0.647	2.265
H11	-0.762	1.623	-3.485
H12	-1.308	0.294	-2.431
H13	0.360	0.287	-3.099
H14	2.583	0.744	-0.113
H15	2.473	-1.721	0.842
H16	1.867	-0.670	2.106
H17	0.310	-2.356	0.122
H18	-0.136	-2.021	1.792
H19	-1.350	-0.738	-0.327
H20	-0.568	0.618	2.285
H21	-1.752	1.256	1.126

SMILES: C[S@@](=O)C1=CCC[C@H]1CCl

---

atom	x (Å)	y (Å)	z (Å)
C1	1.628	-3.068	-1.658
C2	0.603	-2.786	-0.860
C3	0.222	-1.385	-0.483
N4	-1.135	-1.122	-0.909
C5	-1.611	0.151	-1.036
C6	-0.993	1.287	-0.657
C7	-1.684	2.568	-0.867
C8	-0.906	3.803	-0.485
O9	-2.814	2.646	-1.320
N10	0.331	-1.181	0.951
C11	1.230	-0.321	1.504
C12	1.168	-0.198	3.005
O13	2.036	0.304	0.838
H14	2.241	-2.281	-2.078
H15	1.885	-4.088	-1.903
H16	-0.001	-3.579	-0.432
H17	0.919	-0.676	-0.932
H18	-1.566	-1.827	-1.478
H19	-2.599	0.231	-1.474
H20	0.001	1.295	-0.231
H21	-1.489	4.690	-0.713
H22	-0.671	3.775	0.579
H23	0.042	3.828	-1.023
H24	-0.367	-1.604	1.536
H25	1.090	0.855	3.261
H26	0.337	-0.743	3.447
H27	2.102	-0.574	3.419

SMILES: C=C[C@@H](N/C=C/C(C)=O)NC(C)=O

---

atom	x (Å)	y (Å)	z (Å)
C1	-0.378	-2.629	1.153
C2	0.410	-2.470	-0.120
O3	0.509	-3.332	-0.966
N4	0.992	-1.227	-0.264
C5	1.644	-0.842	-1.417
C6	2.102	0.395	-1.678
C7	2.062	1.568	-0.810
C8	1.095	2.036	0.006
C9	-0.282	1.559	0.187
C10	-0.917	1.744	1.419
C11	-2.211	1.275	1.601
N12	-2.918	0.661	0.649
C13	-2.320	0.515	-0.537
C14	-1.027	0.934	-0.816
H15	-0.613	-3.678	1.295
H16	0.177	-2.254	2.012
H17	-1.305	-2.059	1.075
H18	0.832	-0.543	0.454
H19	1.775	-1.651	-2.121
H20	2.666	0.504	-2.594
H21	2.973	2.158	-0.828
H22	1.353	2.893	0.618
H23	-0.401	2.240	2.231
H24	-2.705	1.399	2.556
H25	-2.908	0.030	-1.307
H26	-0.603	0.774	-1.796

SMILES: CC(=O)N/C=C\C=C/c1ccncc1

---

atom	x (Å)	y (Å)	z (Å)
C1	-0.432	1.043	-1.488
P2	1.019	0.957	-0.358
C3	2.358	0.745	-1.596
C4	0.879	-0.825	0.123
N5	0.186	-1.342	1.056
C6	-0.642	-0.483	1.879
C7	-2.070	-0.952	1.785
F8	-2.833	-0.260	2.670
F9	-2.566	-0.691	0.544
H10	-1.352	1.007	-0.910
H11	-0.393	1.993	-2.020
H12	-0.436	0.227	-2.211
H13	3.291	0.505	-1.088
H14	2.131	-0.039	-2.320
H15	2.498	1.686	-2.126
H16	1.489	-1.524	-0.455
H17	-0.331	-0.603	2.917
H18	-0.606	0.579	1.621
H19	-2.188	-2.017	1.976

SMILES: CP(C)/C=N\CC(F)F

---

atom	x (Å)	y (Å)	z (Å)
C1	0.064	4.388	-0.550
C2	-0.411	3.393	-1.038
C3	-1.009	2.159	-1.573
N4	-1.810	1.411	-0.613
C5	-1.068	1.024	0.568
C6	-2.062	0.699	1.668
O7	-3.240	0.942	1.621
O8	-1.463	0.149	2.735
C9	-0.144	-0.139	0.280
C10	-0.603	-1.218	-0.477
C11	0.230	-2.297	-0.730
C12	1.529	-2.299	-0.230
C13	2.439	-3.447	-0.553
F14	3.434	-3.565	0.332
F15	3.006	-3.303	-1.761
F16	1.782	-4.613	-0.575
C17	1.997	-1.227	0.517
C18	1.156	-0.150	0.770
H19	0.482	5.274	-0.141
H20	-0.212	1.508	-1.938
H21	-1.640	2.400	-2.426
H22	-2.630	1.933	-0.333
H23	-0.458	1.847	0.973
H24	-2.154	0.008	3.396
H25	-1.610	-1.194	-0.868
H26	-0.127	-3.137	-1.309
H27	3.007	-1.234	0.900
H28	1.516	0.687	1.354

SMILES: C#CCN[C@@H](C(=O)O)c1ccc(C(F)(F)F)cc1

---

atom	x (Å)	y (Å)	z (Å)
C1	-1.620	1.933	0.036
C2	-1.673	0.734	0.137
C3	-1.714	-0.726	0.250
O4	-0.464	-1.280	0.622
Si5	0.896	-1.130	-0.275
C6	1.815	0.508	0.058
F7	2.192	0.585	1.371
F8	2.968	0.486	-0.691
H9	-1.581	2.992	-0.045
H10	-2.047	-1.150	-0.699
H11	-2.431	-1.013	1.017
H12	0.566	-1.154	-1.715
H13	1.803	-2.213	0.119
H14	1.287	1.429	-0.185

SMILES: C#CCO[SiH2]C(F)F

---

atom	x (Å)	y (Å)	z (Å)
C1	-0.336	4.098	2.048
C2	-0.134	2.907	2.046
C3	0.109	1.507	2.075
C4	-0.016	0.751	0.981
O5	0.241	-0.587	1.040
C6	-0.040	-1.308	-0.130
C7	-1.471	-1.173	-0.548
C8	-1.879	-0.913	-1.787
O9	0.786	-0.872	-1.206
C10	1.991	-1.467	-1.304
F11	2.624	-0.932	-2.331
F12	1.880	-2.782	-1.517
F13	2.737	-1.313	-0.215
H14	-0.513	5.144	2.044
H15	0.407	1.049	3.010
H16	-0.302	1.153	0.019
H17	0.203	-2.339	0.121
H18	-2.177	-1.318	0.258
H19	-2.933	-0.839	-2.011
H20	-1.176	-0.767	-2.592

SMILES: C#C/C=C/O[C@@H](C=C)OC(F)(F)F

---

atom	x (Å)	y (Å)	z (Å)
C1	-2.410	-1.661	1.856
C2	-1.298	-1.571	1.130
C3	0.009	-1.147	1.705
C4	1.153	-2.096	1.436
O5	1.158	-2.896	0.533
S6	0.592	0.475	1.080
C7	0.757	0.089	-0.617
C8	0.783	1.017	-1.567
O9	0.657	2.353	-1.224
C10	0.506	3.207	-2.256
F11	-0.577	2.930	-2.983
F12	1.550	3.179	-3.087
F13	0.390	4.422	-1.764
H14	-2.416	-1.425	2.912
H15	-3.344	-1.969	1.409
H16	-1.305	-1.817	0.076
H17	-0.069	-0.978	2.781
H18	2.029	-1.963	2.092
H19	0.899	-0.945	-0.899
H20	0.936	0.797	-2.612

SMILES: C=C[C@@H](C=O)S/C=C\OC(F)(F)F